Computed enthalpies of homolysis (isolated molecules, 298.15 K, some bonds left out, from a machine-learned potential, ±2 kJ/mol)

C1CCC(C2CC2)NC1

bond: radicals formed; enthalpy of homolysis (kJ/mol)
C-H: C1CC[C](C2CC2)NC1 + hydrogen atom, [H]; 380
C-H: [CH]1CCCC(C2CC2)N1 + hydrogen atom, [H]; 384
C-C: [CH]1CCCCN1 + [CH]1CC1; 389
N-H: C1CCC(C2CC2)[N]C1 + hydrogen atom, [H]; 400
C-H: [CH]1CCNC(C2CC2)C1 + hydrogen atom, [H]; 414
C-H: [CH]1CCC(C2CC2)NC1 + hydrogen atom, [H]; 420
C-H: [CH]1CCCNC1C1CC1 + hydrogen atom, [H]; 421
C-H: C1CCC([C]2CC2)NC1 + hydrogen atom, [H]; 450
C-H: [CH]1CC1C1CCCCN1 + hydrogen atom, [H]; 456

piperidine, C1CCNCC1

C-H: [CH]1CCCCN1 + hydrogen atom, [H]; 384
N-H: C1CC[N]CC1 + hydrogen atom, [H]; 398
C-H: [CH]1CCNCC1 + hydrogen atom, [H]; 414
C-H: [CH]1CCCNC1 + hydrogen atom, [H]; 419

C=CC1CCCC(C(=O)OC)N1

C-H: C=C[C]1CCCC(C(=O)OC)N1 + hydrogen atom, [H]; 330
C-C: C=CC1CCC[CH]N1 + CO[C]=O; 359
C-C: vinyl radical, [CH]=C + COC(=O)C1CCC[CH]N1; 393
N-H: C=CC1CCCC(C(=O)OC)[N]1 + hydrogen atom, [H]; 408
C-O: C=CC1CCCC([C]=O)N1 + methoxy radical, C[O]; 413
C-H: C=CC1C[CH]CC(C(=O)OC)N1 + hydrogen atom, [H]; 416
C-H: [CH2]OC(=O)C1CCCC(C=C)N1 + hydrogen atom, [H]; 416
C-H: C=CC1CC[CH]C(C(=O)OC)N1 + hydrogen atom, [H]; 421
C-H: C=CC1[CH]CCC(C(=O)OC)N1 + hydrogen atom, [H]; 422
C-H: C=[C]C1CCCC(C(=O)OC)N1 + hydrogen atom, [H]; 457
C-H: [CH]=CC1CCCC(C(=O)OC)N1 + hydrogen atom, [H]; 466